# Calculated isomers of C13H15N5O2 (gas phase, 298.15 K, ±0.013 eV)

isomer: ΔH relative to the lowest isomer listed (eV)
C[C@@H]1Cc2ccnc([C@@H](O)c3ncn[nH]3)c2[C@H]1/C=N/O: 0.000
C[C@@H]1Cc2ccnc([C@@H](O)c3ncn[nH]3)c2[C@H]1/C=N\O: 0.026
C[C@@H]1Cc2ccnc([C@H](O)c3ncn[nH]3)c2[C@@H]1/C=N/O: 0.056
C[C@@H]1Cc2ccnc([C@H](O)c3ncn[nH]3)c2[C@@H]1/C=N\O: 0.090